Isomers (computed, isolated molecules, 298.15 K):

C12H15NO3 (±0.3 kcal/mol):

| isomer | ΔH relative to the lowest isomer listed (kcal/mol) |
| --- | --- |
| CC(=O)O/C=C/N(C)COc1ccccc1 | 0.8 |
| CC(=O)O/C=C\N(C)COc1ccccc1 | 0.0 |

C17H20N4O3 (±0.3 kcal/mol):

| isomer | ΔH relative to the lowest isomer listed (kcal/mol) |
| --- | --- |
| CN(C)c1cnc2c(c1)C[C@H]([N+](=O)[O-])O[C@@H]2NCc1ccccc1 | 2.9 |
| CN(C)c1cnc2c(c1)C[C@H]([N+](=O)[O-])O[C@H]2NCc1ccccc1 | 0.0 |

C13H16N4OS (±0.3 kcal/mol):

| isomer | ΔH relative to the lowest isomer listed (kcal/mol) |
| --- | --- |
| OC[C@H]1CN[C@H](CSc2ccc3nncnc3c2)C1 | 1.3 |
| OC[C@H]1CN[C@@H](CSc2ccc3nncnc3c2)C1 | 0.0 |

C10H19F2NO2 (±0.2 kcal/mol):

| isomer | ΔH relative to the lowest isomer listed (kcal/mol) |
| --- | --- |
| NC[C@H]1C[C@H](C[C@H](O)C(F)F)CCCO1 | 0.9 |
| NC[C@H]1C[C@H](C[C@@H](O)C(F)F)CCCO1 | 0.8 |
| NC[C@H]1C[C@@H](C[C@@H](O)C(F)F)CCCO1 | 0.3 |
| NC[C@H]1C[C@@H](C[C@H](O)C(F)F)CCCO1 | 0.0 |

C12H17N5O6S (±1 kcal/mol):

| isomer | ΔH relative to the lowest isomer listed (kcal/mol) |
| --- | --- |
| CC(=O)N[C@](COC(/C=N/O)=N\O)(c1cnncc1C)S(C)(=O)=O | 57.7 |
| CC(=O)N[C@H]1CN(CO)S[C@H]1C(=O)c1onnc1/C(=N/O)[C@@H](C)O | 28.4 |
| COc1nnoc1N(C(=O)N[C@H]1CSCO1)[C@H]1CO[C@H](C(N)=O)C1 | 0.0 |

C11H10O2 (±0.6 kcal/mol):

| isomer | ΔH relative to the lowest isomer listed (kcal/mol) |
| --- | --- |
| C#Cc1cc(OCC)ccc1C=O | 44.8 |
| Cc1ccc(C2=C[C@H]2C(=O)O)cc1 | 29.5 |
| O[C@H](c1ccccc1)c1ccco1 | 14.4 |
| Oc1ccc(Cc2ccccc2)o1 | 10.4 |
| C=C/C=C/c1cccc(C(=O)O)c1 | 0.2 |
| CCc1cc2ccc(C=O)cc2o1 | 0.0 |

C18H29NO2S (±0.3 kcal/mol):

| isomer | ΔH relative to the lowest isomer listed (kcal/mol) |
| --- | --- |
| C(=N/[C@]12CCCC[C@H]1SCOC2)/[C@@]12CCCCC[C@@H]1CCO2 | 13.7 |
| C(=N/[C@]12CCCC[C@@H]1SCOC2)/[C@]12CCCCC[C@@H]1CCO2 | 13.5 |
| C(=N\[C@]12CCCC[C@H]1SCOC2)/[C@]12CCCCC[C@@H]1CCO2 | 2.8 |
| C(=N\[C@]12CCCC[C@H]1SCOC2)/[C@@]12CCCCC[C@H]1CCO2 | 0.0 |

C13H24NO2PS (±0.3 kcal/mol):

| isomer | ΔH relative to the lowest isomer listed (kcal/mol) |
| --- | --- |
| CP(C)[C@H]1C[C@H]1NS(=O)(=O)[C@@]12CCC[C@H]1CCC2 | 14.7 |
| CP(C)[C@H]1C[C@@H]1NS(=O)(=O)[C@@]12CCC[C@H]1CCC2 | 13.8 |
| CP(C)[C@H]1C[C@H]1NS(=O)(=O)[C@@]12CCC[C@@H]1CCC2 | 2.1 |
| CP(C)[C@H]1C[C@@H]1NS(=O)(=O)[C@@]12CCC[C@@H]1CCC2 | 0.0 |